Conformers (calculated, gas phase, atoms numbered as in the SMILES, hydrogens last, ±0.1 kcal/mol)

COC(=O)Sc1nnns1

conformer: shape | ΔE (kcal/mol)
- 1: C1-O2-C3-O4 0°; O2-C3-S5-C6 180°; C3-S5-C6-N7 -180° | 0.00
- 2: C1-O2-C3-O4 179°; O2-C3-S5-C6 -180°; C3-S5-C6-N7 180° | 5.15
- 3: C1-O2-C3-O4 -1°; O2-C3-S5-C6 -2°; C3-S5-C6-N7 -97° | 5.37

C/C(=C/c1ccc([N+](=O)[O-])cc1)CC(=O)O

- 1: C2-C3-C4-C5 -48°; C6-C7-N8-O9 180°; C1-C2-C13-C14 -75°; C2-C13-C14-O15 -23°; C13-C14-O16-H27 177° | 0.00
- 2: C2-C3-C4-C5 -47°; C6-C7-N8-O9 -178°; C1-C2-C13-C14 -76°; C2-C13-C14-O15 -30°; C13-C14-O16-H27 177° | 0.02
- 3: C2-C3-C4-C5 -138°; C6-C7-N8-O9 -180°; C1-C2-C13-C14 68°; C2-C13-C14-O15 -86°; C13-C14-O16-H27 -178° | 0.50